**Conformers of C=C(C)CC[C@@H](Cl)COC (calculated, gas phase, atoms numbered as in the SMILES, hydrogens last, machine-learned potential, ±0.4 kJ/mol)**

conformer: shape, relative energy (kJ/mol)
- 1: C1-C2-C4-C5 -115°; C2-C4-C5-C6 59°; C4-C5-C6-Cl7 66°; C5-C6-C8-O9 64°; C6-C8-O9-C10 178°, 0.00
- 2: C1-C2-C4-C5 110°; C2-C4-C5-C6 178°; C4-C5-C6-Cl7 65°; C5-C6-C8-O9 64°; C6-C8-O9-C10 179°, 4.00
- 3: C1-C2-C4-C5 -112°; C2-C4-C5-C6 177°; C4-C5-C6-Cl7 66°; C5-C6-C8-O9 63°; C6-C8-O9-C10 180°, 4.03
- 4: C1-C2-C4-C5 3°; C2-C4-C5-C6 177°; C4-C5-C6-Cl7 -66°; C5-C6-C8-O9 56°; C6-C8-O9-C10 -179°, 5.51
- 5: C1-C2-C4-C5 3°; C2-C4-C5-C6 177°; C4-C5-C6-Cl7 66°; C5-C6-C8-O9 -53°; C6-C8-O9-C10 -176°, 8.54